# Calculated enthalpies of isomers (isolated molecules, 298.15 K)

## C3H6F3NOS (±0.4 kcal/mol)

isomer: relative enthalpy (kcal/mol)
N[C@@H](CS)OC(F)(F)F: 0.0
N[C@@H](S)COC(F)(F)F: 5.2

## C16H31N3O3 (±0.3 kcal/mol)

CN(C)[C@@]1(C(=O)O)CCC[C@@H](CN[C@@]2(N(C)C)CCCO2)C1: 0.0
CN(C)[C@@]1(C(=O)O)CCC[C@H](CN[C@]2(N(C)C)CCCO2)C1: 1.0
CN(C)[C@@]1(C(=O)O)CCC[C@H](CN[C@@]2(N(C)C)CCCO2)C1: 1.2
CN(C)[C@@]1(C(=O)O)CCC[C@@H](CN[C@]2(N(C)C)CCCO2)C1: 0.2

## C9H10O2 (±0.2 kcal/mol)

C=CO[C@@H](C=O)/C=C\C#CC: 0.0
C=CO[C@@H](C=O)/C=C/C#CC: 1.2

## C5H11BClNO2S (±0.2 kcal/mol)

CS[C@@H]1N[C@@H](Cl)C[C@@H]1B(O)O: 0.0
CS[C@@H]1N[C@H](Cl)C[C@H]1B(O)O: 2.6
CS[C@@H]1N[C@H](Cl)C[C@@H]1B(O)O: 3.4
CS[C@@H]1N[C@@H](Cl)C[C@H]1B(O)O: 3.1

## C8H14OS (±0.5 kcal/mol)

CS[C@@H]1CO[C@@H](C2CC2)C1: 11.7
S[C@@H]1CCC[C@@H](C2CC2)O1: 3.9
C=C[C@@H]1CCC[C@@H](SC)O1: 0.0
C1CC(CSC[C@@H]2CO2)C1: 31.1
CC(=O)CCSCC1CC1: 3.8

## C14H25F3N2 (±0.3 kcal/mol)

CN[C@@]12CCN(C)CCC[C@H]1CCC[C@H]2C(F)(F)F: 0.7
CN[C@@]12CCN(C)CCC[C@@H]1CCC[C@H]2C(F)(F)F: 0.0
CN[C@@]12CCN(C)CCC[C@@H]1CCC[C@@H]2C(F)(F)F: 1.1
CN[C@@]12CCN(C)CCC[C@H]1CCC[C@@H]2C(F)(F)F: 0.3